Heats of reaction, computed (isolated molecules, 298.15 K, ±2 kJ/mol)

| reaction | reaction enthalpy (kJ/mol) | ΔG (kJ/mol) |
| --- | --- | --- |
| [SiH3]CCCCl + methane, C -> chloroethane, CCCl + CC[SiH3] | 12.9 | 4.9 |
| [SiH3]CCCCl + chlorine, ClCl -> [SiH3]C(Cl)CCCl + hydrogen chloride, Cl | -119.1 | -115.5 |
| C#CCC(CF)=NC + hydrogen, [H][H] -> C=CCC(CF)=NC | -173.1 | -134.5 |
| C#CCC(CF)=NC + chlorine, ClCl -> C#CCC(=NC)C(F)Cl + hydrogen chloride, Cl | -126.9 | -123.6 |
| C=C(C)C(C)=NC + hydrogen bromide, Br -> CN=C(C)C(C)(C)Br | -70.2 | -23.5 |
| C=C(C)C(C)=NC + chlorine, ClCl -> C=C(C)C(C)=NCCl + hydrogen chloride, Cl | -122.4 | -118.1 |